Bonds broken and formed (calculated, isolated molecules, 298.15 K, bond dissociation enthalpies in kcal/mol, from a machine-learned potential, ±0.6 kcal/mol)

CC(=O)CC(=O)c1cccc(C(C)(C)C)c1 + O → CC(=O)O + CC(=O)c1cccc(C(C)(C)C)c1
Broken: C-C in CC(=O)CC(=O)c1cccc(C(C)(C)C)c1 78.3, O-H in O 118.6
Formed: C-O in CC(=O)O 109.3, C-H in CC(=O)c1cccc(C(C)(C)C)c1 96.9
ΔH = 196.9 - 206.2 = -9.3 kcal/mol

CC(=O)CC(=O)c1cccc(C(F)(F)F)c1 + Cl → CC(=O)CC(=O)c1ccc(Cl)c(C(F)(F)F)c1 + [H][H]
Broken: C-H in CC(=O)CC(=O)c1cccc(C(F)(F)F)c1 114.3, Cl-H in Cl 103.0
Formed: C-Cl in CC(=O)CC(=O)c1ccc(Cl)c(C(F)(F)F)c1 95.1, H-H in [H][H] 104.1
ΔH = 217.3 - 199.2 = 18.1 kcal/mol

CC(=O)CC(=O)c1cccc(C2CC2)c1 + ClCl → CC(=O)CC(=O)c1cc(C2CC2)ccc1Cl + Cl
Broken: C-H in CC(=O)CC(=O)c1cccc(C2CC2)c1 113.4, Cl-Cl in ClCl 57.8
Formed: C-Cl in CC(=O)CC(=O)c1cc(C2CC2)ccc1Cl 93.3, H-Cl in Cl 103.0
ΔH = 171.2 - 196.3 = -25.1 kcal/mol

CC(=O)CC(=O)c1cccc(NC(C)=O)c1 + O → CC(=O)CC(=O)O + CC(=O)Nc1ccccc1
Broken: C-C in CC(=O)CC(=O)c1cccc(NC(C)=O)c1 99.6, O-H in O 118.6
Formed: C-O in CC(=O)CC(=O)O 109.2, C-H in CC(=O)Nc1ccccc1 112.6
ΔH = 218.2 - 221.8 = -3.6 kcal/mol